# Reaction energies (calculated, isolated molecules, 298.15 K, machine-learned potential, ±0.8 kcal/mol)

{"reaction": "C[Si](C)(C)NS(=O)(=O)COc1nnsn1 + chlorine, ClCl ⇌ C[Si](C)(C)NS(=O)(=O)C(Cl)Oc1nnsn1 + hydrogen chloride, Cl", "type": "chlorination of a saturated carbon", "delta_h_kcal_per_mol": -23.9, "gibbs_energy_of_reaction_kcal_per_mol": -23.0, "log10_k": 16.8}
{"reaction": "C[Si](C)(C)NS(=O)(=O)COc1nnsn1 + chlorine, ClCl ⇌ C[Si](C)(CCl)NS(=O)(=O)COc1nnsn1 + hydrogen chloride, Cl", "type": "chlorination of a saturated carbon", "delta_h_kcal_per_mol": -24.7, "gibbs_energy_of_reaction_kcal_per_mol": -23.7, "log10_k": 17.4}
{"reaction": "C[Si](C)(C)Nc1cccnc1 + chlorine, ClCl ⇌ C[Si](C)(CCl)Nc1cccnc1 + hydrogen chloride, Cl", "type": "chlorination of a saturated carbon", "delta_h_kcal_per_mol": -25.3, "gibbs_energy_of_reaction_kcal_per_mol": -24.7, "log10_k": 18.1}
{"reaction": "C[Si](C)(C)Nc1cccnc1 + chlorine, ClCl ⇌ C[Si](C)(C)Nc1cccnc1Cl + hydrogen chloride, Cl", "type": "chlorination of the aromatic ring", "delta_h_kcal_per_mol": -33.0, "gibbs_energy_of_reaction_kcal_per_mol": -32.2, "log10_k": 23.6}
{"reaction": "C[Si](C)(C)Nc1cccnc1 + chlorine, ClCl ⇌ C[Si](C)(C)Nc1cncc(Cl)c1 + hydrogen chloride, Cl", "type": "chlorination of the aromatic ring", "delta_h_kcal_per_mol": -29.2, "gibbs_energy_of_reaction_kcal_per_mol": -28.6, "log10_k": 21.0}
{"reaction": "C[Si](C)(C)Nc1cccnc1 + nitric acid, O[N+](=O)[O-] ⇌ C[Si](C)(C)Nc1cnccc1[N+](=O)[O-] + water, O", "type": "nitration of the aromatic ring with nitric acid", "delta_h_kcal_per_mol": -30.6, "gibbs_energy_of_reaction_kcal_per_mol": -28.6, "log10_k": 21.0}
{"reaction": "C[Si](C)(C)OB(O)C1CCC2CCCCC2C1 + chlorine, ClCl ⇌ C[Si](C)(C)OB(O)C1CC(Cl)C2CCCCC2C1 + hydrogen chloride, Cl", "type": "chlorination of a saturated carbon", "delta_h_kcal_per_mol": -30.8, "gibbs_energy_of_reaction_kcal_per_mol": -30.0, "log10_k": 22.0}
{"reaction": "C[Si](C)(C)OB(O)C1CCC2CCCCC2C1 + chlorine, ClCl ⇌ C[Si](C)(C)OB(O)C1CCC2CCCCC2(Cl)C1 + hydrogen chloride, Cl", "type": "chlorination of a saturated carbon", "delta_h_kcal_per_mol": -31.7, "gibbs_energy_of_reaction_kcal_per_mol": -29.9, "log10_k": 21.9}
{"reaction": "C[Si](C)(C)OB(O)Nc1cncs1 + chlorine, ClCl ⇌ C[Si](C)(C)OB(O)Nc1scnc1Cl + hydrogen chloride, Cl", "type": "chlorination of the aromatic ring", "delta_h_kcal_per_mol": -29.9, "gibbs_energy_of_reaction_kcal_per_mol": -29.1, "log10_k": 21.3}
{"reaction": "C[Si](C)(C)OB(O)Nc1cncs1 + nitric acid, O[N+](=O)[O-] ⇌ C[Si](C)(C)OB(O)Nc1scnc1[N+](=O)[O-] + water, O", "type": "nitration of the aromatic ring with nitric acid", "delta_h_kcal_per_mol": -33.1, "gibbs_energy_of_reaction_kcal_per_mol": -31.0, "log10_k": 22.8}
{"reaction": "C[Si](C)(C)OB(O)Nc1cncs1 + nitric acid, O[N+](=O)[O-] ⇌ C[Si](C)(C)OB(O)Nc1cnc([N+](=O)[O-])s1 + water, O", "type": "nitration of the aromatic ring with nitric acid", "delta_h_kcal_per_mol": -26.2, "gibbs_energy_of_reaction_kcal_per_mol": -24.8, "log10_k": 18.2}
{"reaction": "C[Si](C)(C)OB(O)Nc1cncs1 + chlorine, ClCl ⇌ C[Si](C)(C)OB(O)Nc1cnc(Cl)s1 + hydrogen chloride, Cl", "type": "chlorination of the aromatic ring", "delta_h_kcal_per_mol": -27.7, "gibbs_energy_of_reaction_kcal_per_mol": -27.1, "log10_k": 19.9}